Computed bonds broken and formed (gas phase, 298.15 K, bond dissociation enthalpies in kJ/mol, ±1.9 kJ/mol)

C1=CNC=CN1 + methane, C -> CN1C=CNC=C1 + hydrogen, [H][H]: ΔH 70.7 kJ/mol
  broken: N-H in C1=CNC=CN1 261.4, C-H in methane, C 438.0
  formed: N-C in CN1C=CNC=C1 193.3, H-H in hydrogen, [H][H] 435.4

O=C(O)Cc1nccc(C(F)F)n1 + hydrogen, [H][H] -> O=C(O)Cc1nccc(CF)n1 + hydrogen fluoride, F: ΔH -60.8 kJ/mol
  broken: C-F in O=C(O)Cc1nccc(C(F)F)n1 449.9, H-H in hydrogen, [H][H] 435.4
  formed: C-H in O=C(O)Cc1nccc(CF)n1 375.8, F-H in hydrogen fluoride, F 570.3

COC(=O)CC(C)Br + hydrogen fluoride, F -> fluoromethane, CF + COC(=O)CCBr: ΔH 71.2 kJ/mol
  broken: C-C in COC(=O)CC(C)Br 377.9, F-H in hydrogen fluoride, F 570.3
  formed: C-F in fluoromethane, CF 461.5, C-H in COC(=O)CCBr 415.5

NCCCCBr + ammonia, N -> hydrazine, NN + CCCCBr: ΔH 110.4 kJ/mol
  broken: N-C in NCCCCBr 359.1, N-H in ammonia, N 448.6
  formed: N-N in hydrazine, NN 273.5, C-H in CCCCBr 423.8